# Bonds broken and formed, calculated (isolated molecules, 298.15 K, bond dissociation enthalpies in kJ/mol, ±1.6 kJ/mol)

CCC + C → CC(C)C + [H][H]
Broken: C-H in CCC 411.8, C-H in C 438.0
Formed: C-C in CC(C)C 369.2, H-H in [H][H] 435.4
ΔH = 849.8 - 804.6 = 45.2 kJ/mol